**Conformers, computed (isolated molecules, atoms numbered as in the SMILES, hydrogens last, ±0.1 kcal/mol)**

**COC[C@@H](CO)Cc1ccc(Cl)cc1**

conformer: shape | energy above the lowest (kcal/mol)
- 1: C1-O2-C3-C4 -179°; O2-C3-C4-C5 57°; C3-C4-C5-O6 -73°; C4-C5-O6-H23 48°; C3-C4-C7-C8 171°; hydrogen bond O6-H···O2 1.97 Å | 0.00
- 2: C1-O2-C3-C4 177°; O2-C3-C4-C5 -66°; C3-C4-C5-O6 -62°; C4-C5-O6-H23 174°; C3-C4-C7-C8 58° | 0.14
- 3: C1-O2-C3-C4 -177°; O2-C3-C4-C5 -65°; C3-C4-C5-O6 -170°; C4-C5-O6-H23 -172°; C3-C4-C7-C8 59° | 0.27
- 4: C1-O2-C3-C4 179°; O2-C3-C4-C5 178°; C3-C4-C5-O6 -179°; C4-C5-O6-H23 174°; C3-C4-C7-C8 -60° | 0.41
- 5: C1-O2-C3-C4 177°; O2-C3-C4-C5 171°; C3-C4-C5-O6 63°; C4-C5-O6-H23 180°; C3-C4-C7-C8 174° | 0.59

**CN(C)[C@@H]1CCC(=O)[C@@H](c2ccccc2)C1**

- 1: C1-N2-C4-C5 178°; C7-C9-C10-C11 56° | 0.00
- 2: C1-N2-C4-C5 -178°; C7-C9-C10-C11 56° | 3.97
- 3: C1-N2-C4-C5 75°; C7-C9-C10-C11 52° | 4.05
- 4: C1-N2-C4-C5 -174°; C7-C9-C10-C11 52° | 4.05
- 5: C1-N2-C4-C5 -174°; C7-C9-C10-C11 56° | 4.40

**COC[C@@](O)(Cc1ccc(N)cc1)OC**

- 1: C1-O2-C3-C4 96°; O2-C3-C4-O5 44°; C3-C4-O5-H21 -37°; C3-C4-C6-C7 52°; C4-C6-C7-C8 70°; hydrogen bond O5-H···O2 2.09 Å | 0.00
- 2: C1-O2-C3-C4 91°; O2-C3-C4-O5 -68°; C3-C4-O5-H21 167°; C3-C4-C6-C7 -170°; C4-C6-C7-C8 96° | 0.86
- 3: C1-O2-C3-C4 174°; O2-C3-C4-O5 178°; C3-C4-O5-H21 -179°; C3-C4-C6-C7 -50°; C4-C6-C7-C8 -79° | 0.91
- 4: C1-O2-C3-C4 -168°; O2-C3-C4-O5 39°; C3-C4-O5-H21 -27°; C3-C4-C6-C7 -55°; C4-C6-C7-C8 -71°; hydrogen bond O5-H···O2 1.99 Å | 0.93
- 5: C1-O2-C3-C4 -177°; O2-C3-C4-O5 38°; C3-C4-O5-H21 -28°; C3-C4-C6-C7 50°; C4-C6-C7-C8 -106°; hydrogen bond O5-H···O2 1.99 Å | 0.94

**N#CCCC(=O)C[C@@H](O)Oc1ccccc1**

- 1: C2-C3-C4-C5 179°; C3-C4-C5-O6 0°; C4-C5-C7-C8 -118°; C5-C7-C8-O9 -65°; C7-C8-O9-H24 41°; hydrogen bond O9-H···O6 2.01 Å | 0.00
- 2: C2-C3-C4-C5 180°; C3-C4-C5-O6 5°; C4-C5-C7-C8 106°; C5-C7-C8-O9 177°; C7-C8-O9-H24 60° | 2.10
- 3: C2-C3-C4-C5 62°; C3-C4-C5-O6 77°; C4-C5-C7-C8 -131°; C5-C7-C8-O9 -63°; C7-C8-O9-H24 43°; hydrogen bond O9-H···O6 1.96 Å | 2.59
- 4: C2-C3-C4-C5 179°; C3-C4-C5-O6 -2°; C4-C5-C7-C8 -115°; C5-C7-C8-O9 -67°; C7-C8-O9-H24 42°; hydrogen bond O9-H···O6 2.03 Å | 2.75
- 5: C2-C3-C4-C5 -179°; C3-C4-C5-O6 -4°; C4-C5-C7-C8 147°; C5-C7-C8-O9 171°; C7-C8-O9-H24 62° | 3.68